Bonds broken and formed, calculated (isolated molecules, 298.15 K, bond dissociation enthalpies in kJ/mol, machine-learned potential, ±2 kJ/mol)

C#CCCCCCC=C + hydrogen peroxide, OO -> C#CCCCO + C=CCCO; broken C-C in C#CCCCCCC=C 373.8, O-O in hydrogen peroxide, OO 209.5; formed C-O in C#CCCCO 396.4, C-O in C=CCCO 399.4; ΔH 583.3 - 795.8 = -212.5 kJ/mol

C#CCCCCCN + water, O -> C#CCCC(O)CCN + hydrogen, [H][H]; broken C-H in C#CCCCCCN 414.3, O-H in water, O 496.4; formed C-O in C#CCCC(O)CCN 417.4, H-H in hydrogen, [H][H] 435.4; ΔH 910.7 - 852.8 = 57.9 kJ/mol